Geometry, calculated (gas phase, Å, at the energy minimum)

32
C9H17BN2O3
H 1.389 2.206 -2.403
N 2.684 -0.831 -2.347
C 0.195 0.994 2.409
O 3.566 1.178 -1.790
C -1.040 1.599 -1.482
C -2.074 -2.155 2.106
O -0.574 -2.759 -0.629
H -0.623 -2.947 -1.567
C -0.103 2.283 2.573
C -0.772 -1.408 2.166
C -0.714 0.032 1.759
H -0.815 2.656 -1.345
H 1.829 -1.356 -2.373
O -0.115 -0.618 -1.479
C 0.217 0.768 -1.328
H -1.785 1.306 -0.744
H -1.905 -3.206 1.875
H -1.650 0.452 1.403
H 0.582 2.963 3.056
H 1.147 0.598 2.743
H 3.518 -1.289 -2.025
H -1.046 2.685 2.227
H -1.464 1.455 -2.475
H -2.595 -2.087 3.061
C 1.246 1.128 -2.393
H 0.861 0.812 -3.364
H 0.654 0.926 -0.340
H -0.094 -1.708 2.958
N -0.113 -1.013 0.950
H -2.715 -1.741 1.328
C 2.608 0.514 -2.138
B -0.298 -1.437 -0.392
SMILES: C=C[C@@H]1[C@@H](C)[N@@]1B(O)O[C@H](C)CC(N)=O

32
C9H17BN2O3
H 2.274 4.546 0.930
N 0.787 0.706 -1.003
O -0.698 -4.877 0.645
O 1.587 0.087 1.237
H -1.383 -1.278 3.615
H 0.010 -3.849 -1.498
H -0.627 0.168 2.936
O -0.485 -0.718 0.432
H -0.822 2.151 -3.640
C -1.263 -0.686 2.709
H -0.499 -2.249 -1.058
C 1.253 3.015 -0.101
C -0.872 -3.717 0.319
H -2.438 -2.326 0.788
H 0.342 -1.876 1.926
H 0.451 2.950 0.628
H 0.493 0.962 -3.640
H -2.242 -0.327 2.393
H 2.309 0.679 1.020
H -1.009 1.884 -1.111
H -1.789 -3.252 2.150
C 1.171 2.091 -1.246
H 3.060 3.955 -0.636
C -0.425 1.268 -3.140
B 0.633 0.045 0.257
C -0.153 1.554 -1.692
C -0.641 -1.523 1.610
C -1.524 -2.709 1.247
H 1.934 2.223 -2.007
C 2.250 3.883 0.078
N -0.531 -3.242 -0.908
H -1.153 0.463 -3.239
SMILES: C=C[C@@H]1[C@@H](C)[N@]1B(O)O[C@@H](C)CC(N)=O

32
C9H17BN2O3
H -1.801 0.984 2.487
H 0.334 -1.777 -3.567
H -1.023 -1.493 -1.486
N -0.123 1.246 1.170
H 2.147 -0.991 3.627
C 0.288 -0.735 2.672
C 0.380 0.714 2.424
C 0.057 -1.327 -1.488
C -0.892 2.955 2.845
H -0.621 -1.218 2.324
H -1.952 0.429 -1.350
H 1.110 -2.511 3.452
H -1.629 3.536 2.291
C 0.769 -2.584 -1.030
H 0.471 -2.830 -0.013
H 0.529 -3.424 -1.682
C 1.231 -1.452 3.282
H -1.143 3.002 3.905
C 0.482 -0.931 -2.891
C -0.342 0.214 -3.435
O 0.392 -0.284 -0.585
N 0.298 1.057 -4.273
O -1.833 0.673 -0.421
B -0.556 0.510 0.021
H 1.847 -2.426 -1.038
H 1.290 1.010 -4.400
H 1.273 1.198 2.807
H 1.544 -0.684 -2.890
H -0.208 1.845 -4.635
C -0.873 1.535 2.360
H 0.085 3.413 2.693
O -1.530 0.346 -3.174
SMILES: C=C[C@@H]1[C@@H](C)[N@]1B(O)O[C@H](C)CC(N)=O